## Acidities of O=C(O)CC1CC(=O)NC1=O, computed (gas phase, 298.15 K, ±0.02 eV)

| ion formed | atom | deprotonation enthalpy (eV) |
| --- | --- | --- |
| O=C(O)CC1CC(=O)[N-]C1=O | N | 14.169 |
| O=C([O-])CC1CC(=O)NC1=O | O | 14.458 |
| O=C(O)C[C-]1CC(=O)NC1=O | C | 14.791 |
| O=C(O)CC1[CH-]C(=O)NC1=O | C | 15.007 |
| O=C(O)[CH-]C1CC(=O)NC1=O | C | 15.415 |